Computed conformers (gas phase, atoms numbered as in the SMILES, hydrogens last, from a machine-learned potential, ±0.1 kcal/mol)

**S[C@H]1CCC[C@H](Cl)N1**

conformer: shape | ΔE (kcal/mol)
- 1: H9-S1-C2-C3 -60°; S1 on C2 equatorial; Cl7 on C6 axial | 0.00
- 2: H9-S1-C2-C3 154°; S1 on C2 equatorial; Cl7 on C6 axial | 1.47
- 3: H9-S1-C2-C3 178°; S1 on C2 equatorial; Cl7 on C6 axial | 5.88
- 4: H9-S1-C2-C3 -177°; S1 on C2 axial; Cl7 on C6 equatorial | 7.03

**C=C/C=C/C(=O)C#N**

- 1: C1-C2-C3-C4 -180°; C3-C4-C5-O6 -180° | 0.00
- 2: C1-C2-C3-C4 -180°; C3-C4-C5-O6 0° | 1.71
- 3: C1-C2-C3-C4 -26°; C3-C4-C5-O6 -179° | 3.09
- 4: C1-C2-C3-C4 27°; C3-C4-C5-O6 1° | 4.83

**CN(C)[C@]1(Cl)N[C@H]2CC[C@@H]2C[C@H]1CCc1cnsn1**

- 1: C1-N2-C4-Cl5 61°; C11-C12-C13-C14 -130°; C12-C13-C14-C15 59°; C13-C14-C15-C16 -129°; N2 on C4 axial; Cl5 on C4 equatorial; C8 on C7 equatorial; C9 on C10 equatorial; C13 on C12 axial | 0.00
- 2: C1-N2-C4-Cl5 -66°; C11-C12-C13-C14 -129°; C12-C13-C14-C15 -175°; C13-C14-C15-C16 83°; N2 on C4 axial; Cl5 on C4 equatorial; C8 on C7 equatorial; C9 on C10 equatorial; C13 on C12 axial | 0.95
- 3: C1-N2-C4-Cl5 -66°; C11-C12-C13-C14 -43°; C12-C13-C14-C15 -57°; C13-C14-C15-C16 151°; N2 on C4 axial; Cl5 on C4 equatorial; C8 on C7 equatorial; C9 on C10 equatorial; C13 on C12 axial | 1.31
- 4: C1-N2-C4-Cl5 -172°; C11-C12-C13-C14 -64°; C12-C13-C14-C15 -64°; C13-C14-C15-C16 -79° | 2.52
- 5: C1-N2-C4-Cl5 66°; C11-C12-C13-C14 -58°; C12-C13-C14-C15 -58°; C13-C14-C15-C16 123° | 2.82

**CN(C)[C@]1(Cl)N[C@H]2CC[C@@H]2C[C@@H]1CCc1cnsn1**

- 1: C1-N2-C4-Cl5 61°; C11-C12-C13-C14 90°; C12-C13-C14-C15 -176°; C13-C14-C15-C16 -96°; N2 on C4 axial; Cl5 on C4 equatorial; C8 on C7 equatorial; C9 on C10 equatorial; C13 on C12 equatorial | 0.00
- 2: C1-N2-C4-Cl5 60°; C11-C12-C13-C14 89°; C12-C13-C14-C15 71°; C13-C14-C15-C16 -101°; N2 on C4 axial; Cl5 on C4 equatorial; C8 on C7 equatorial; C9 on C10 equatorial; C13 on C12 equatorial | 0.11
- 3: C1-N2-C4-Cl5 -65°; C11-C12-C13-C14 63°; C12-C13-C14-C15 53°; C13-C14-C15-C16 -117° | 0.17
- 4: C1-N2-C4-Cl5 61°; C11-C12-C13-C14 87°; C12-C13-C14-C15 -63°; C13-C14-C15-C16 102° | 1.25

**O=C(Nc1ccc(F)cc1)[C@H]1CCC[C@H](Cl)CS1**

- 1: O1-C2-N3-C4 -1°; C2-N3-C4-C5 -177°; O1-C2-C11-C12 24° | 0.00
- 2: O1-C2-N3-C4 -5°; C2-N3-C4-C5 -165°; O1-C2-C11-C12 -3° | 0.04
- 3: O1-C2-N3-C4 2°; C2-N3-C4-C5 -6°; O1-C2-C11-C12 92° | 1.33
- 4: O1-C2-N3-C4 1°; C2-N3-C4-C5 -177°; O1-C2-C11-C12 72° | 2.26

**O=C(Nc1ccc(F)cc1)[C@H]1CCC[C@@H](Cl)CS1**

- 1: O1-C2-N3-C4 -2°; C2-N3-C4-C5 10°; O1-C2-C11-C12 1° | 0.00
- 2: O1-C2-N3-C4 0°; C2-N3-C4-C5 175°; O1-C2-C11-C12 57° | 0.46
- 3: O1-C2-N3-C4 -2°; C2-N3-C4-C5 -6°; O1-C2-C11-C12 -41° | 1.54
- 4: O1-C2-N3-C4 0°; C2-N3-C4-C5 3°; O1-C2-C11-C12 16° | 1.97